Reaction enthalpies from bond strengths (computed, gas phase, 298.15 K, bond dissociation enthalpies in kJ/mol, ±2 kJ/mol)

Cc1ccc2ccc(O)cc2n1 + chlorine (ClCl) -> Oc1ccc2ccc(Cl)nc2c1 + chloromethane (CCl): ΔH -80.2 kJ/mol
  broken: C-C in Cc1ccc2ccc(O)cc2n1 414.5, Cl-Cl in chlorine (ClCl) 242.0
  formed: C-Cl in Oc1ccc2ccc(Cl)nc2c1 387.0, C-Cl in chloromethane (CCl) 349.7

N#CCC=NCC#N + hydrogen sulfide (S) -> N#CCN=CS + acetonitrile (CC#N): ΔH -5.2 kJ/mol
  broken: C-C in N#CCC=NCC#N 344.3, S-H in hydrogen sulfide (S) 380.5
  formed: C-S in N#CCN=CS 326.9, C-H in acetonitrile (CC#N) 403.1